## Reaction thermochemistry, calculated (isolated molecules, 298.15 K, from a machine-learned potential, ±0.6 kcal/mol)

reaction	type	ΔH (kcal/mol)	Gibbs energy of reaction (kcal/mol)
NCc1cc(S)n[nH]1 + C (methane) -> CN (methylamine) + Cc1cc(S)n[nH]1	exchange of groups with methane	5.2	2.6
NCc1cc(S)n[nH]1 + ClCl (chlorine) -> NC(Cl)c1cc(S)n[nH]1 + Cl (hydrogen chloride)	chlorination of a saturated carbon	-33.1	-32.3
NCc1cc(S)n[nH]1 + ClCl (chlorine) -> NCc1[nH]nc(S)c1Cl + Cl (hydrogen chloride)	chlorination of the aromatic ring	-26.8	-26.6
NCc1cc(S)n[nH]1 + O[N+](=O)[O-] (nitric acid) -> NCc1[nH]nc(S)c1[N+](=O)[O-] + O (water)	nitration of the aromatic ring with nitric acid	-30.5	-28.5
Nc1cc(Br)n[nH]1 + ClCl (chlorine) -> Nc1[nH]nc(Br)c1Cl + Cl (hydrogen chloride)	chlorination of the aromatic ring	-26.3	-25.8
Nc1cc(Br)n[nH]1 + O[N+](=O)[O-] (nitric acid) -> Nc1[nH]nc(Br)c1[N+](=O)[O-] + O (water)	nitration of the aromatic ring with nitric acid	-29.8	-27.8
Nc1cc(Br)n[nH]1 + Cl (hydrogen chloride) -> Nc1cc(Cl)n[nH]1 + Br (hydrogen bromide)	exchange of bromine for chlorine	0.9	0.9
Nc1cc(F)n[nH]1 + ClCl (chlorine) -> Nc1[nH]nc(F)c1Cl + Cl (hydrogen chloride)	chlorination of the aromatic ring	-25.2	-24.8
Nc1cc(F)n[nH]1 + O[N+](=O)[O-] (nitric acid) -> Nc1[nH]nc(F)c1[N+](=O)[O-] + O (water)	nitration of the aromatic ring with nitric acid	-29.4	-27.5
Nc1cc(S)n[nH]1 + ClCl (chlorine) -> Nc1[nH]nc(S)c1Cl + Cl (hydrogen chloride)	chlorination of the aromatic ring	-27.0	-26.7
Nc1cc(S)n[nH]1 + O[N+](=O)[O-] (nitric acid) -> Nc1[nH]nc(S)c1[N+](=O)[O-] + O (water)	nitration of the aromatic ring with nitric acid	-33.6	-31.2
O=Cc1cc(F)[nH]n1 + [H][H] (hydrogen) -> OCc1cc(F)[nH]n1	hydrogenation of the C=O bond	-15.5	-7.4
O=Cc1cc(F)[nH]n1 + NO (hydroxylamine) -> ON=Cc1cc(F)[nH]n1 + O (water)	oxime formation	-13.5	-12.2
O=Cc1cc(F)[nH]n1 + O[N+](=O)[O-] (nitric acid) -> O=Cc1n[nH]c(F)c1[N+](=O)[O-] + O (water)	nitration of the aromatic ring with nitric acid	-17.3	-16.4
O=Cc1cc(F)[nH]n1 + ClCl (chlorine) -> O=Cc1n[nH]c(F)c1Cl + Cl (hydrogen chloride)	chlorination of the aromatic ring	-21.7	-21.3
O=Cc1cc(F)[nH]n1 + OO (hydrogen peroxide) -> O=C(O)c1cc(F)[nH]n1 + O (water)	oxidation of the C(=O)-H group with hydrogen peroxide	-85.7	-84.2
O=Cc1cc(F)[nH]n1 + CN (methylamine) -> CN=Cc1cc(F)[nH]n1 + O (water)	imine formation with methylamine	-6.2	-5.0
O=Cc1cc(F)[nH]n1 + O (water) -> OC(O)c1cc(F)[nH]n1	hydration of the carbonyl group	-4.0	7.0
O=Cc1cc(S)[nH]n1 + OO (hydrogen peroxide) -> O=C(O)c1cc(S)[nH]n1 + O (water)	oxidation of the C(=O)-H group with hydrogen peroxide	-85.8	-84.3
O=Cc1cc(S)[nH]n1 + O (water) -> OC(O)c1cc(S)[nH]n1	hydration of the carbonyl group	-3.9	7.2
O=Cc1cc(S)[nH]n1 + C#N (hydrogen cyanide) -> N#CC(O)c1cc(S)[nH]n1	addition of hydrogen cyanide to the carbonyl group	-9.7	1.0
O=Cc1cc(S)[nH]n1 + CN (methylamine) -> CN=Cc1cc(S)[nH]n1 + O (water)	imine formation with methylamine	-6.0	-4.8
O=Cc1cc(S)[nH]n1 + NO (hydroxylamine) -> ON=Cc1cc(S)[nH]n1 + O (water)	oxime formation	-13.3	-12.0
O=Cc1cc(S)[nH]n1 + ClCl (chlorine) -> O=Cc1n[nH]c(S)c1Cl + Cl (hydrogen chloride)	chlorination of the aromatic ring	-23.5	-23.7
O=Cc1cc(S)[nH]n1 + CO (methanol) -> COC(O)c1cc(S)[nH]n1	addition of methanol to the carbonyl group	-9.0	3.5
O=Cc1cc(S)[nH]n1 + C (methane) -> C=O (formaldehyde) + Cc1cc(S)[nH]n1	exchange of groups with methane	10.7	9.0
OCc1cc(F)[nH]n1 + ClCl (chlorine) -> OC(Cl)c1cc(F)[nH]n1 + Cl (hydrogen chloride)	chlorination of a saturated carbon	-32.9	-31.9
OCc1cc(F)[nH]n1 + ClCl (chlorine) -> OCc1n[nH]c(F)c1Cl + Cl (hydrogen chloride)	chlorination of the aromatic ring	-24.1	-23.8
OCc1cc(F)[nH]n1 -> O=Cc1cc(F)[nH]n1 + [H][H] (hydrogen)	loss of hydrogen from the alcohol	15.5	7.4
OCc1cc(F)[nH]n1 + O[N+](=O)[O-] (nitric acid) -> O=[N+]([O-])c1c(CO)n[nH]c1F + O (water)	nitration of the aromatic ring with nitric acid	-25.4	-23.2
OCc1cc(S)[nH]n1 + O[N+](=O)[O-] (nitric acid) -> O=[N+]([O-])c1c(CO)n[nH]c1S + O (water)	nitration of the aromatic ring with nitric acid	-29.9	-27.3
OCc1cc(S)[nH]n1 -> O=Cc1cc(S)[nH]n1 + [H][H] (hydrogen)	loss of hydrogen from the alcohol	15.3	7.0
OCc1cc(S)[nH]n1 + ClCl (chlorine) -> OCc1n[nH]c(S)c1Cl + Cl (hydrogen chloride)	chlorination of the aromatic ring	-26.1	-26.0
OCc1cc(S)[nH]n1 + ClCl (chlorine) -> OC(Cl)c1cc(S)[nH]n1 + Cl (hydrogen chloride)	chlorination of a saturated carbon	-33.1	-32.2
OCc1cc(S)[nH]n1 + C (methane) -> CO (methanol) + Cc1cc(S)[nH]n1	exchange of groups with methane	4.3	2.2